Relaxed molecules, computed positions (bohr). Atoms in the order of the SMILES, hydrogens last

O[C@H](/C=C/CF)Oc1ccccc1:

Bonds of each atom but hydrogen, with their lengths:
O1: C2 2.652, H14 1.816
C2: O1 2.652, C3 2.829, O7 2.656, H15 2.064
C3: C2 2.829, C4 2.511, H16 2.044
C4: C3 2.511, C5 2.816, H17 2.046
C5: C4 2.816, F6 2.613, H18 2.061, H19 2.062
F6: C5 2.613
O7: C2 2.656, C8 2.591
C8: O7 2.591, C9 2.632, C13 2.630
C9: C8 2.632, C10 2.622, H20 2.042
C10: C9 2.622, C11 2.630, H21 2.043
C11: C10 2.630, C12 2.623, H22 2.042
C12: C11 2.623, C13 2.633, H23 2.044
C13: C8 2.630, C12 2.633, H24 2.038

Double bond: C3=C4
Aromatic bonds: C8:C9, C8:C13, C9:C10, C10:C11, C11:C12, C12:C13

Angles: O1–C2–C3 111°, O1–C2–O7 112°, C3–C2–O7 109°, C2–C3–C4 124°, C3–C4–C5 124°, C4–C5–F6 111°, C2–O7–C8 118°, O7–C8–C9 115°, O7–C8–C13 124°, C9–C8–C13 120°, C8–C9–C10 120°, C9–C10–C11 120°, C10–C11–C12 119°, C11–C12–C13 121°, C8–C13–C12 119°

| atom | x (bohr) | y (bohr) | z (bohr) |
| --- | --- | --- | --- |
| O1 | -2.512 | 1.794 | 3.166 |
| C2 | -0.553 | 0.171 | 2.416 |
| C3 | 1.680 | 0.412 | 4.136 |
| C4 | 4.023 | 0.884 | 3.365 |
| C5 | 6.225 | 1.152 | 5.100 |
| F6 | 5.509 | 0.897 | 7.600 |
| O7 | 0.244 | 0.646 | -0.073 |
| C8 | -1.288 | -0.153 | -2.004 |
| C9 | -0.173 | -0.192 | -4.388 |
| C10 | -1.561 | -0.985 | -6.466 |
| C11 | -4.061 | -1.750 | -6.181 |
| C12 | -5.159 | -1.690 | -3.800 |
| C13 | -3.797 | -0.880 | -1.697 |
| H14 | -1.806 | 3.458 | 3.340 |
| H15 | -1.362 | -1.725 | 2.522 |
| H16 | 1.266 | 0.198 | 6.126 |
| H17 | 4.428 | 1.083 | 1.369 |
| H18 | 7.642 | -0.291 | 4.702 |
| H19 | 7.103 | 3.005 | 4.886 |
| H20 | 1.776 | 0.389 | -4.573 |
| H21 | -0.678 | -1.021 | -8.308 |
| H22 | -5.140 | -2.373 | -7.799 |
| H23 | -7.107 | -2.259 | -3.560 |
| H24 | -4.700 | -0.772 | 0.127 |

CC#COC(=O)CC(=O)O:

Bonds of each atom but hydrogen, with their lengths:
C1: C2 2.760, H11 2.057, H12 2.056, H13 2.056
C2: C1 2.760, C3 2.265
C3: C2 2.265, O4 2.502
O4: C3 2.502, C5 2.607
C5: O4 2.607, O6 2.247, C7 2.838
O6: C5 2.247
C7: C5 2.838, C8 2.852, H14 2.056, H15 2.053
C8: C7 2.852, O9 2.266, O10 2.541
O9: C8 2.266
O10: C8 2.541, H16 1.824

Double bonds: C5=O6, C8=O9
Triple bond: C2#C3

Angles: C1–C2–C3 179°, C2–C3–O4 177°, C3–O4–C5 116°, O4–C5–O6 124°, O4–C5–C7 109°, O6–C5–C7 127°, C5–C7–C8 111°, C7–C8–O9 126°, C7–C8–O10 111°, O9–C8–O10 124°

| atom | x (bohr) | y (bohr) | z (bohr) |
| --- | --- | --- | --- |
| C1 | 6.589 | 2.290 | -2.902 |
| C2 | 4.075 | 1.333 | -2.286 |
| C3 | 2.014 | 0.563 | -1.747 |
| O4 | -0.242 | -0.388 | -1.230 |
| C5 | -1.710 | 0.984 | 0.431 |
| O6 | -1.102 | 2.964 | 1.303 |
| C7 | -4.134 | -0.414 | 0.905 |
| C8 | -3.720 | -2.555 | 2.743 |
| O9 | -1.785 | -3.003 | 3.833 |
| O10 | -5.852 | -3.908 | 3.031 |
| H11 | 6.959 | 2.125 | -4.919 |
| H12 | 8.038 | 1.239 | -1.891 |
| H13 | 6.745 | 4.273 | -2.380 |
| H14 | -4.888 | -1.180 | -0.848 |
| H15 | -5.508 | 0.885 | 1.704 |
| H16 | -5.480 | -5.214 | 4.249 |